Distorted molecules: calculated positions (Å) and forces (eV/Å, ±0.009); atoms in the order of the SMILES, hydrogens last

## C#C[C@H]1CC[C@@H](S)C1

Energy above the relaxed shape: 0.194 eV

atom  x (Å)   y (Å)   z (Å)   Fx (eV/Å)  Fy (eV/Å)  Fz (eV/Å)
C1    -2.543  1.964   1.110   -1.664     2.023      1.317
C2    -1.863  1.148   0.578   0.851      -0.914     -0.565
C3    -0.979  0.195   -0.049  -0.310     -1.068     0.738
C4    -0.091  0.775   -1.104  0.752      1.047      -0.939
C5    1.175   -0.088  -1.128  1.883      0.774      -0.678
C6    0.970   -1.157  -0.082  -1.099     -0.859     0.372
S7    2.528   -1.686  0.623   0.340      -0.257     0.049
C8    0.021   -0.497  0.932   -0.968     -0.487     -1.249
H9    -3.158  2.718   1.600   0.553      -0.737     -0.474
H10   -1.593  -0.587  -0.517  0.081      0.016      0.199
H11   0.186   1.807   -0.855  -0.153     -0.224     0.051
H12   -0.573  0.829   -2.076  -0.131     -0.076     -0.062
H13   2.069   0.561   -0.848  -1.019     -0.817     -0.216
H14   1.444   -0.513  -2.120  -0.377     0.237      0.617
H15   0.430   -2.027  -0.545  0.579      0.648      0.423
H16   2.035   -2.629  1.442   0.020      0.082      -0.071
H17   0.534   0.252   1.490   0.449      0.535      0.530
H18   -0.489  -1.195  1.601   0.213      0.076      -0.042

## N#Cc1ccc(C[C@H](Br)Cc2ccccc2)cc1

Energy above the relaxed shape: 0.709 eV

atom  x (Å)   y (Å)   z (Å)   Fx (eV/Å)  Fy (eV/Å)  Fz (eV/Å)
N1    4.470   1.706   4.919   7.340      4.969      10.957
C2    3.915   1.330   4.090   -8.656     -5.856     -12.912
C3    3.119   0.794   2.903   1.061      0.700      1.550
C4    1.919   1.406   2.538   0.193      0.063      0.228
C5    1.204   0.918   1.455   0.033      -0.071     -0.036
C6    1.666   -0.180  0.727   0.001      0.025      0.015
C7    0.852   -0.705  -0.421  -0.005     0.015      -0.021
C8    -0.332  -1.555  0.022   -0.007     -0.005     -0.002
Br9   0.318   -3.239  0.783   0.000      -0.006     0.001
C10   -1.307  -1.866  -1.109  0.004      -0.024     -0.010
C11   -2.003  -0.615  -1.576  0.015      -0.011     -0.006
C12   -2.955  -0.001  -0.760  -0.033     0.026      0.009
C13   -3.577  1.177   -1.156  0.009      -0.019     0.021
C14   -3.255  1.759   -2.377  -0.012     0.005      -0.007
C15   -2.314  1.153   -3.201  0.017      0.002      -0.021
C16   -1.691  -0.025  -2.799  -0.005     0.017      -0.009
C17   2.867   -0.781  1.101   -0.071     0.031      -0.016
C18   3.594   -0.301  2.181   0.094      0.160      0.241
H19   1.559   2.258   3.097   -0.009     -0.002     -0.012
H20   0.278   1.398   1.167   -0.005     0.005      0.002
H21   0.445   0.139   -0.985  0.007      -0.014     0.010
H22   1.472   -1.288  -1.102  0.000      0.001      -0.002
H23   -0.854  -1.076  0.848   0.004      -0.001     0.003
H24   -0.764  -2.332  -1.933  -0.006     0.005      0.021
H25   -2.039  -2.590  -0.749  0.010      0.013      -0.004
H26   -3.218  -0.455  0.188   0.002      -0.001     0.000
H27   -4.315  1.637   -0.514  -0.002     0.001      -0.003
H28   -3.740  2.673   -2.687  0.003      0.001      -0.004
H29   -2.064  1.596   -4.155  -0.001     -0.011     0.014
H30   -0.958  -0.493  -3.444  0.000      -0.001     0.005
H31   3.231   -1.635  0.547   0.010      -0.006     0.000
H32   4.524   -0.769  2.470   0.007      -0.013     -0.011